Vibrations (computed, gas phase, harmonic)

CC(=O)[C@@H]1C[C@@H]2CCC[C@H]1C2, C10H16O

Frequencies (harmonic, cm-1): 65, 86, 122, 162, 255, 272, 337, 345, 374, 432, 456, 519, 550, 608, 713, 722, 776, 811, 825, 882, 899, 912, 928, 946, 973, 989, 1011, 1036, 1047, 1055, 1088, 1100, 1123, 1142, 1176, 1183, 1212, 1221, 1260, 1281, 1296, 1306, 1332, 1347, 1358, 1362, 1377, 1380, 1391, 1399, 1407, 1473, 1486, 1488, 1493, 1503, 1505, 1523, 1766, 3020, 3022, 3023, 3033, 3044, 3050, 3061, 3061, 3065, 3069, 3077, 3087, 3099, 3114, 3115, 3161
Zero-point energy: 641.1 kJ/mol
Entropy at 298.15 K (vibrations below 60 cm^-1 counted as 60): 407.8 J/(mol K)
Rotational constants (GHz): 1.852, 0.923, 0.915

CC(=O)C[C@@H]1C[C@@H]2CCC[C@H]1C2, C11H18O

Frequencies (harmonic, cm-1): 45, 64, 107, 114, 168, 231, 273, 315, 341, 359, 412, 442, 472, 476, 544, 586, 715, 732, 799, 809, 813, 843, 852, 882, 898, 908, 956, 968, 984, 1000, 1019, 1028, 1061, 1088, 1098, 1117, 1126, 1145, 1172, 1189, 1194, 1230, 1252, 1266, 1289, 1302, 1303, 1330, 1339, 1355, 1361, 1369, 1378, 1390, 1394, 1399, 1419, 1453, 1474, 1487, 1488, 1492, 1500, 1504, 1519, 1774, 3012, 3021, 3022, 3034, 3037, 3041, 3042, 3044, 3056, 3063, 3065, 3066, 3072, 3084, 3088, 3109, 3112, 3162
Zero-point energy: 715.0 kJ/mol
Entropy at 298.15 K (vibrations below 60 cm^-1 counted as 60): 437.4 J/(mol K)
Rotational constants (GHz): 1.783, 0.591, 0.555

CC(=O)C[C@@H]1C[C@H]2CCC[C@@H]1C2, C11H18O

Frequencies (harmonic, cm-1): 29, 67, 92, 100, 174, 250, 256, 278, 316, 376, 423, 434, 469, 493, 548, 594, 713, 739, 791, 806, 837, 864, 873, 880, 897, 910, 935, 965, 969, 1005, 1018, 1052, 1068, 1081, 1085, 1102, 1126, 1138, 1173, 1184, 1198, 1223, 1250, 1258, 1293, 1299, 1308, 1319, 1333, 1355, 1364, 1368, 1376, 1387, 1395, 1399, 1417, 1452, 1474, 1486, 1487, 1490, 1496, 1503, 1516, 1772, 3011, 3020, 3023, 3028, 3034, 3036, 3042, 3045, 3064, 3068, 3070, 3072, 3076, 3080, 3085, 3089, 3112, 3162
Zero-point energy: 714.4 kJ/mol
Entropy at 298.15 K (vibrations below 60 cm^-1 counted as 60): 439.5 J/(mol K)
Rotational constants (GHz): 2.019, 0.576, 0.521

CC(C)(C)[C@@H]1C[C@@H]2CCC[C@H]1C2, C12H22

Frequencies (harmonic, cm-1): 84, 138, 182, 238, 241, 270, 296, 304, 311, 319, 348, 362, 381, 422, 459, 468, 522, 552, 686, 714, 766, 808, 819, 850, 881, 898, 908, 944, 949, 957, 960, 971, 1005, 1024, 1027, 1039, 1056, 1061, 1090, 1099, 1121, 1149, 1169, 1188, 1221, 1242, 1254, 1268, 1285, 1300, 1306, 1320, 1334, 1348, 1354, 1369, 1379, 1390, 1395, 1398, 1402, 1408, 1430, 1486, 1488, 1491, 1493, 1494, 1501, 1504, 1513, 1520, 1522, 1526, 2983, 3019, 3020, 3020, 3023, 3034, 3036, 3049, 3053, 3060, 3062, 3069, 3070, 3085, 3092, 3094, 3098, 3100, 3102, 3104, 3108, 3134
Zero-point energy: 839.7 kJ/mol
Entropy at 298.15 K (vibrations below 60 cm^-1 counted as 60): 426.6 J/(mol K)
Rotational constants (GHz): 1.561, 0.727, 0.695

CC(C)(C)[C@@H]1C[C@H]2CCC[C@@H]1C2, C12H22

Frequencies (harmonic, cm-1): 87, 114, 181, 223, 244, 252, 268, 291, 305, 322, 329, 376, 399, 432, 448, 459, 511, 558, 683, 725, 778, 813, 842, 865, 880, 898, 908, 936, 947, 950, 959, 966, 1001, 1015, 1031, 1036, 1057, 1070, 1085, 1086, 1120, 1138, 1169, 1182, 1224, 1241, 1257, 1262, 1283, 1294, 1301, 1312, 1331, 1336, 1361, 1366, 1375, 1382, 1396, 1398, 1401, 1404, 1429, 1482, 1486, 1489, 1491, 1492, 1496, 1504, 1512, 1514, 1518, 1524, 3015, 3019, 3019, 3023, 3025, 3030, 3037, 3042, 3043, 3062, 3063, 3066, 3074, 3083, 3088, 3091, 3094, 3098, 3101, 3106, 3110, 3112
Zero-point energy: 838.6 kJ/mol
Entropy at 298.15 K (vibrations below 60 cm^-1 counted as 60): 430.1 J/(mol K)
Rotational constants (GHz): 1.668, 0.684, 0.644